Computed isomers of C5H9ClO2S (isolated molecules, 298.15 K, ±0.19 kcal/mol)

isomer                 relative enthalpy (kcal/mol)
C/C(=C/S(C)(=O)=O)CCl  0.0
C/C(=C\S(C)(=O)=O)CCl  0.8